# Computed deprotonation enthalpies (gas phase, 298.15 K, ±2 kJ/mol)

## O=C(O)c1cc(C(F)(F)F)ccn1

ion formed	atom	deprotonation enthalpy (kJ/mol)
O=C([O-])c1cc(C(F)(F)F)ccn1	O	1411.1

## O=C(CO)C(O)Br

ion formed	atom	deprotonation enthalpy (kJ/mol)
O=C([CH-]O)C(O)Br	C	1417.4
O=C(CO)[C-](O)Br	C	1462.1